Calculated acidities (gas phase, 298.15 K, machine-learned potential, ±2 kJ/mol):

CC(C)(C)C=CC[N+](=O)[O-]:

ion formed	atom	deprotonation enthalpy (kJ/mol)
CC(C)(C)C=C[CH-][N+](=O)[O-]	C	1440.9

CC(C)CC(C)CC(N)=O:

ion formed	atom	deprotonation enthalpy (kJ/mol)
CC(C)CC(C)CC([NH-])=O	N	1504.1
CC(C)CC(C)[CH-]C(N)=O	C	1563.3